# Reaction energies (computed, gas phase, 298.15 K, ±3 kJ/mol)

reaction,reaction enthalpy (kJ/mol),Gibbs energy of reaction (kJ/mol),log10 K
COC(=S)CC(C)=O + ClCl (chlorine) -> CC(=O)CC(=S)OCCl + Cl (hydrogen chloride),-115.7,-111.7,19.6
COC(=S)CC(C)=O + C (methane) -> CC(C)=O (acetone) + COC(C)=S,1.5,-8.7,1.5
C=C(C=CN(C)C)c1ccco1 + Br (hydrogen bromide) -> CN(C)C=CC(CBr)c1ccco1,-41.8,2.3,-0.4
C=C(C=CN(C)C)c1ccco1 + Br (hydrogen bromide) -> C=C(CC(Br)N(C)C)c1ccco1,-70.7,-24.0,4.2
CP(C)C=C(O)CC=O + C (methane) -> C=O (formaldehyde) + CCC(O)=CP(C)C,39.4,35.4,-6.2
CP(C)C=C(O)CC=O + O (water) -> CP(C)C(O)C(O)CC=O,-11.7,40.5,-7.1
N#CC12CCCNC1CCCC(O)C2 -> N#CC12C=CCCCC1NCCC2 + O (water),45.3,-2.9,0.5
N#CC12CCCNC1CCCC(O)C2 + C (methane) -> C#N (hydrogen cyanide) + CC12CCCNC1CCCC(O)C2,54.6,55.2,-9.7
CC(C)c1nc(-c2ccccc2)co1 + ClCl (chlorine) -> CC(C)c1nc(-c2ccc(Cl)cc2)co1 + Cl (hydrogen chloride),-124.0,-121.8,21.3
CC(C)c1nc(-c2ccccc2)co1 + O[N+](=O)[O-] (nitric acid) -> CC(C)c1nc(-c2cccc([N+](=O)[O-])c2)co1 + O (water),-129.8,-122.9,21.5
[SiH3]OCC1CO1 + ClCl (chlorine) -> [SiH3]OC(Cl)C1CO1 + Cl (hydrogen chloride),-135.0,-128.0,22.4
CCOC1CC(NC)S1 + ClCl (chlorine) -> CCOC1(Cl)CC(NC)S1 + Cl (hydrogen chloride),-134.2,-132.0,23.1
CCOC1CC(NC)S1 + C (methane) -> CC (ethane) + CNC1CC(OC)S1,26.1,21.6,-3.8